## Bond strengths (calculated, gas phase, 298.15 K, ±2 kJ/mol)

### CCc1oc([N+](=O)[O-])cc1C

| bond | radicals formed | bond dissociation enthalpy (kJ/mol) |
| --- | --- | --- |
| C-C | [CH3] + [CH2]c1oc([N+](=O)[O-])cc1C | 306 |
| C-C | [CH2]C + Cc1[c]oc([N+](=O)[O-])c1 | 475 |
| C-C | CCc1[c]cc([N+](=O)[O-])o1 + [CH3] | 465 |
| C-H | [CH2]Cc1oc([N+](=O)[O-])cc1C + [H] | 429 |
| C-H | C[CH]c1oc([N+](=O)[O-])cc1C + [H] | 343 |
| C-H | CCc1oc([N+](=O)[O-])[c]c1C + [H] | 508 |
| C-H | [CH2]c1cc([N+](=O)[O-])oc1CC + [H] | 382 |
| C-N | CCc1o[c]cc1C + O=[N+][O-] | 321 |

### CN(C)c1cc(C(F)(F)F)oc1O

| bond | radicals formed | bond dissociation enthalpy (kJ/mol) |
| --- | --- | --- |
| C-N | [CH3] + C[N]c1cc(C(F)(F)F)oc1O | 267 |
| C-N | C[N]C + Oc1[c]cc(C(F)(F)F)o1 | 426 |
| C-C | CN(C)c1c[c]oc1O + F[C](F)F | 487 |
| C-F | CN(C)c1cc([C](F)F)oc1O + [F] | 527 |
| C-O | CN(C)c1[c]oc(C(F)(F)F)c1 + [OH] | 480 |
| C-H | [CH2]N(C)c1cc(C(F)(F)F)oc1O + [H] | 384 |
| C-H | CN(C)c1[c]c(C(F)(F)F)oc1O + [H] | 504 |
| O-H | CN(C)c1cc(C(F)(F)F)oc1[O] + [H] | 247 |

### CN(C)c1cc(C(F)(F)F)oc1S

| bond | radicals formed | bond dissociation enthalpy (kJ/mol) |
| --- | --- | --- |
| C-N | [CH3] + C[N]c1cc(C(F)(F)F)oc1S | 270 |
| C-N | C[N]C + FC(F)(F)c1c[c]c(S)o1 | 421 |
| C-C | CN(C)c1c[c]oc1S + F[C](F)F | 477 |
| C-F | CN(C)c1cc([C](F)F)oc1S + [F] | 489 |
| C-S | CN(C)c1[c]oc(C(F)(F)F)c1 + [SH] | 379 |
| C-H | [CH2]N(C)c1cc(C(F)(F)F)oc1S + [H] | 386 |
| C-H | CN(C)c1[c]c(C(F)(F)F)oc1S + [H] | 502 |
| S-H | CN(C)c1cc(C(F)(F)F)oc1[S] + [H] | 278 |

### CN(C)c1cc(F)c(O)o1

| bond | radicals formed | bond dissociation enthalpy (kJ/mol) |
| --- | --- | --- |
| C-N | [CH3] + C[N]c1cc(F)c(O)o1 | 242 |
| C-N | C[N]C + Oc1o[c]cc1F | 437 |
| C-F | CN(C)c1c[c]c(O)o1 + [F] | 514 |
| C-O | CN(C)c1cc(F)[c]o1 + [OH] | 465 |
| C-H | [CH2]N(C)c1cc(F)c(O)o1 + [H] | 389 |
| C-H | CN(C)c1[c]c(F)c(O)o1 + [H] | 457 |
| O-H | CN(C)c1cc(F)c([O])o1 + [H] | 238 |

### CN(C)c1coc(C(C)(C)C)c1

| bond | radicals formed | bond dissociation enthalpy (kJ/mol) |
| --- | --- | --- |
| C-N | [CH3] + C[N]c1coc(C(C)(C)C)c1 | 283 |
| C-N | C[N]C + CC(C)(C)c1c[c]co1 | 419 |
| C-C | CN(C)c1c[c]oc1 + C[C](C)C | 457 |
| C-C | C[C](C)c1cc(N(C)C)co1 + [CH3] | 306 |
| C-H | [CH2]N(C)c1coc(C(C)(C)C)c1 + [H] | 383 |
| C-H | CN(C)c1[c]oc(C(C)(C)C)c1 + [H] | 481 |
| C-H | [CH2]C(C)(C)c1cc(N(C)C)co1 + [H] | 431 |
| C-H | CN(C)c1[c]c(C(C)(C)C)oc1 + [H] | 498 |

### CN(C)c1oc(C(F)(F)F)cc1O

| bond | radicals formed | bond dissociation enthalpy (kJ/mol) |
| --- | --- | --- |
| C-N | [CH3] + C[N]c1oc(C(F)(F)F)cc1O | 234 |
| C-N | C[N]C + Oc1[c]oc(C(F)(F)F)c1 | 450 |
| C-C | CN(C)c1o[c]cc1O + F[C](F)F | 479 |
| C-F | CN(C)c1oc([C](F)F)cc1O + [F] | 493 |
| C-O | CN(C)c1[c]cc(C(F)(F)F)o1 + [OH] | 477 |
| C-H | [CH2]N(C)c1oc(C(F)(F)F)cc1O + [H] | 399 |
| C-H | CN(C)c1oc(C(F)(F)F)[c]c1O + [H] | 490 |
| O-H | CN(C)c1oc(C(F)(F)F)cc1[O] + [H] | 300 |